Tautomeric equilibria, calculated (gas phase, 298.15 K, ±1.4 kJ/mol)

| tautomer A | tautomer B | ΔH (A to B) (kJ/mol) | ΔG (A to B) (kJ/mol) | B at equilibrium (%) |
| --- | --- | --- | --- | --- |
| COC(O)=COC(=O)O | COC(=O)COC(=O)O | -112 | -112 | >99 |
| CNN=C[N+](=O)[O-] | CN=NC[N+](=O)[O-] | 5 | 3 | 25 |
| CNN=C=[N+]([O-])O | CN=NC[N+](=O)[O-] | -156 | -155 | >99 |
| CN=NC=[N+]([O-])O | CN=NC[N+](=O)[O-] | -26 | -31 | >99 |
| S=c1[nH]c(C2CC2)co1 | Sc1nc(C2CC2)co1 | 17 | 15 | <1 |
| ON=c1[nH]ccs1 | ONc1nccs1 | -11 | -10 | 98 |